Computed bond dissociation enthalpies (isolated molecules, 298.15 K, from a machine-learned potential, ±0.6 kcal/mol):

CCc1cccc(NCc2ccccc2)c1

bond: radicals formed | bond dissociation enthalpy (kcal/mol)
- C-H: CCc1[c]ccc(NCc2ccccc2)c1 + hydrogen atom, [H] | 113.5
- C-H: CCc1cc[c]c(NCc2ccccc2)c1 + hydrogen atom, [H] | 113.2
- C-H: CCc1cccc(NCc2cc[c]cc2)c1 + hydrogen atom, [H] | 112.8
- C-H: CCc1cccc(NCc2[c]cccc2)c1 + hydrogen atom, [H] | 112.5
- C-H: CCc1cccc(NCc2c[c]ccc2)c1 + hydrogen atom, [H] | 112.3
- C-H: CCc1c[c]cc(NCc2ccccc2)c1 + hydrogen atom, [H] | 112.2
- C-H: CCc1[c]c(NCc2ccccc2)ccc1 + hydrogen atom, [H] | 111.9
- C-C: ethyl radical, [CH2]C + [c]1cccc(NCc2ccccc2)c1 | 102.3
- C-H: [CH2]Cc1cccc(NCc2ccccc2)c1 + hydrogen atom, [H] | 101.6
- C-N: CCc1c[c]ccc1 + [NH]Cc1ccccc1 | 101.3
- C-C: [CH2]Nc1cccc(CC)c1 + phenyl radical, [c]1ccccc1 | 94.2
- N-H: CCc1cccc([N]Cc2ccccc2)c1 + hydrogen atom, [H] | 89.4
- C-H: C[CH]c1cccc(NCc2ccccc2)c1 + hydrogen atom, [H] | 88.5
- C-H: CCc1cccc(N[CH]c2ccccc2)c1 + hydrogen atom, [H] | 80.3
- C-C: methyl radical, [CH3] + [CH2]c1cccc(NCc2ccccc2)c1 | 77.6
- C-N: CCc1cccc([NH])c1 + benzyl radical, [CH2]c1ccccc1 | 61.1

CN(C)CNc1cccc(Br)c1

- C-H: CN(C)CNc1cc[c]c(Br)c1 + hydrogen atom, [H] | 115.0
- C-H: CN(C)CNc1[c]c(Br)ccc1 + hydrogen atom, [H] | 113.8
- C-H: CN(C)CNc1[c]ccc(Br)c1 + hydrogen atom, [H] | 113.2
- C-H: CN(C)CNc1c[c]cc(Br)c1 + hydrogen atom, [H] | 112.4
- C-N: CN(C)C[NH] + Brc1c[c]ccc1 | 101.4
- C-H: [CH2]N(C)CNc1cccc(Br)c1 + hydrogen atom, [H] | 93.0
- C-H: CN(C)[CH]Nc1cccc(Br)c1 + hydrogen atom, [H] | 90.5
- N-H: CN(C)C[N]c1cccc(Br)c1 + hydrogen atom, [H] | 89.5
- C-Br: CN(C)CNc1c[c]ccc1 + bromine atom, [Br] | 82.0
- C-N: methyl radical, [CH3] + C[N]CNc1cccc(Br)c1 | 79.6
- C-N: C[N]C + [CH2]Nc1cccc(Br)c1 | 73.5
- C-N: [CH2]N(C)C + [NH]c1cccc(Br)c1 | 68.5

CN(C)CNc1cccc(C#N)c1

- C-C: CN(C)CNc1c[c]ccc1 + [C]#N | 134.4
- C-H: CN(C)CNc1cc[c]c(C#N)c1 + hydrogen atom, [H] | 115.4
- C-H: CN(C)CNc1[c]c(C#N)ccc1 + hydrogen atom, [H] | 114.8
- C-H: CN(C)CNc1[c]ccc(C#N)c1 + hydrogen atom, [H] | 113.3
- C-H: CN(C)CNc1c[c]cc(C#N)c1 + hydrogen atom, [H] | 113.0
- C-N: CN(C)C[NH] + N#Cc1c[c]ccc1 | 102.8
- C-H: [CH2]N(C)CNc1cccc(C#N)c1 + hydrogen atom, [H] | 94.5
- N-H: CN(C)C[N]c1cccc(C#N)c1 + hydrogen atom, [H] | 91.1
- C-H: CN(C)[CH]Nc1cccc(C#N)c1 + hydrogen atom, [H] | 90.9
- C-N: methyl radical, [CH3] + C[N]CNc1cccc(C#N)c1 | 80.0
- C-N: C[N]C + [CH2]Nc1cccc(C#N)c1 | 74.2
- C-N: [CH2]N(C)C + N#Cc1cccc([NH])c1 | 70.2